## Enthalpies of homolysis of C=CC(C)OC(C)=O, computed (isolated molecules, 298.15 K, from a machine-learned potential, ±1.9 kJ/mol)

| bond | radicals formed | enthalpy of homolysis (kJ/mol) |
| --- | --- | --- |
| C-O | C=C[CH]C + CC([O])=O | 312.3 |
| C-C | C=C[CH]OC(C)=O + methyl radical, [CH3] | 313.6 |
| C-H | C=C[C](C)OC(C)=O + hydrogen atom, [H] | 354.2 |
| C-C | C=CC(C)O[C]=O + methyl radical, [CH3] | 390.7 |
| C-H | [CH2]C(=O)OC(C)C=C + hydrogen atom, [H] | 412.2 |
| C-C | vinyl radical, [CH]=C + C[CH]OC(C)=O | 413.1 |
| C-O | C=CC(C)[O] + acetyl radical, C[C]=O | 420.8 |
| C-H | [CH2]C(C=C)OC(C)=O + hydrogen atom, [H] | 431.4 |
| C-H | C=[C]C(C)OC(C)=O + hydrogen atom, [H] | 458.4 |
| C-H | [CH]=CC(C)OC(C)=O + hydrogen atom, [H] | 466.8 |